**Bonds broken and formed (computed, gas phase, 298.15 K, bond dissociation enthalpies in kcal/mol, ±0.5 kcal/mol)**

O=C(O)c1ccc(Br)s1 + ammonia (N) -> NC(=O)c1ccc(Br)s1 + water (O): ΔH -0.5 kcal/mol
  broken: C-O in O=C(O)c1ccc(Br)s1 108.0, N-H in ammonia (N) 107.2
  formed: C-N in NC(=O)c1ccc(Br)s1 97.1, O-H in water (O) 118.6

O=C(O)c1ccc(CO)s1 + chlorine (ClCl) -> hydrogen chloride (Cl) + O=C(O)c1ccc(C(O)Cl)s1: ΔH -30.9 kcal/mol
  broken: H-C in O=C(O)c1ccc(CO)s1 80.8, Cl-Cl in chlorine (ClCl) 57.8
  formed: H-Cl in hydrogen chloride (Cl) 103.0, C-Cl in O=C(O)c1ccc(C(O)Cl)s1 66.5